## Calculated reaction enthalpies from bond strengths (gas phase, 298.15 K, bond dissociation enthalpies in kcal/mol, from a machine-learned potential, ±0.5 kcal/mol)

CCCC(=O)C(N)=O + Br (hydrogen bromide) → NC(=O)C(=O)Br + CCC (propane); broken C-C in CCCC(=O)C(N)=O 89.3, Br-H in Br (hydrogen bromide) 87.2; formed C-Br in NC(=O)C(=O)Br 68.7, C-H in CCC (propane) 101.4; ΔH 176.5 - 170.1 = 6.4 kcal/mol

NCOC(=O)COO + ClCl (chlorine) → O=C(COO)OCCl + NCl; broken C-N in NCOC(=O)COO 91.3, Cl-Cl in ClCl (chlorine) 57.8; formed C-Cl in O=C(COO)OCCl 80.7, N-Cl in NCl 61.3; ΔH 149.1 - 142.0 = 7.1 kcal/mol